**Computed reaction enthalpies from bond strengths (isolated molecules, 298.15 K, bond dissociation enthalpies in kJ/mol, ±2 kJ/mol)**

NNc1ccncc1 + hydrogen peroxide (OO) → hydroxylamine (NO) + ONc1ccncc1
Broken: N-N in NNc1ccncc1 246, O-O in hydrogen peroxide (OO) 210
Formed: N-O in hydroxylamine (NO) 266, N-O in ONc1ccncc1 226
ΔH = 456 - 492 = -36 kJ/mol